# Bond lengths and angles of FC(F)C#CCOC(F)(F)F, calculated (gas phase, atoms numbered as in the SMILES, hydrogens last)

| bond | length (Å) |
| --- | --- |
| F1-C2 | 1.354 |
| C2-F3 | 1.354 |
| C2-C4 | 1.462 |
| C4#C5 | 1.203 |
| C5-C6 | 1.454 |
| C6-O7 | 1.435 |
| O7-C8 | 1.342 |
| C8-F9 | 1.337 |
| C8-F10 | 1.316 |
| C8-F11 | 1.337 |
| C2-H12 | 1.088 |
| C6-H13 | 1.089 |
| C6-H14 | 1.089 |

| angle | value (degrees) |
| --- | --- |
| F1-C2-F3 | 107.4 |
| F1-C2-C4 | 110.4 |
| F3-C2-C4 | 110.3 |
| C2-C4-C5 | 177.6 |
| C4-C5-C6 | 177.9 |
| C5-C6-O7 | 107.8 |
| C6-O7-C8 | 114.1 |
| O7-C8-F9 | 112.4 |
| O7-C8-F10 | 108.2 |
| O7-C8-F11 | 112.4 |
| F9-C8-F10 | 108.6 |
| F9-C8-F11 | 106.6 |
| F10-C8-F11 | 108.6 |